Geometry, computed (gas phase, Å, at the energy minimum):

CP(C)c1c(O)nc(Cl)nc1NC(=O)c1ccc(C(N)=O)nc1, C13H13ClN5O3P

Rotational constants (GHz): 0.391, 0.099, 0.085

36
CP(C)c1c(O)nc(Cl)nc1NC(=O)c1ccc(C(N)=O)nc1
C 1.576 0.715 3.936
P 0.406 0.721 2.518
C -1.087 1.417 3.323
C -0.021 -1.068 2.429
C -0.293 -1.917 3.514
O -0.471 -1.399 4.733
N -0.385 -3.241 3.434
C -0.211 -3.747 2.224
Cl -0.242 -5.465 2.114
N -0.034 -3.092 1.098
C 0.027 -1.757 1.218
N 0.187 -1.108 -0.010
C -0.625 -0.064 -0.419
O -1.465 0.444 0.292
C -0.392 0.395 -1.817
C -1.412 1.086 -2.468
C -1.197 1.530 -3.760
C 0.039 1.276 -4.346
C 0.286 1.755 -5.754
N 1.518 1.476 -6.223
O -0.579 2.339 -6.380
N 1.036 0.636 -3.729
C 0.815 0.206 -2.487
H 1.151 0.326 4.857
H 1.889 1.748 4.093
H 2.462 0.139 3.670
H -0.885 2.464 3.549
H -1.914 1.367 2.620
H -1.344 0.895 4.243
H -0.633 -2.148 5.321
H 0.503 -1.731 -0.737
H -2.344 1.260 -1.949
H -1.944 2.064 -4.327
H 1.760 1.765 -7.151
H 2.171 0.995 -5.632
H 1.649 -0.283 -1.999

CP(C)c1c(OC(F)(F)F)cc(Cc2nnc[nH]2)c2ncsc12, C13H12F3N4OPS

Rotational constants (GHz): 0.311, 0.160, 0.119

35
CP(C)c1c(OC(F)(F)F)cc(Cc2nnc[nH]2)c2ncsc12
C -1.204 2.913 -2.396
P -2.299 1.612 -1.709
C -2.646 0.622 -3.214
C -1.108 0.557 -0.791
C 0.059 -0.038 -1.250
O 0.412 0.223 -2.577
C 0.719 -0.816 -3.381
F -0.122 -1.836 -3.235
F 1.950 -1.283 -3.177
F 0.651 -0.384 -4.629
C 0.901 -0.814 -0.445
C 0.596 -1.053 0.884
C 1.481 -1.921 1.741
C 2.256 -1.154 2.758
N 3.555 -0.995 2.766
N 3.867 -0.220 3.870
C 2.743 0.053 4.474
N 1.695 -0.515 3.819
C -0.569 -0.462 1.397
N -1.010 -0.585 2.707
C -2.122 0.067 2.853
S -2.747 0.889 1.468
C -1.385 0.317 0.564
H -0.804 3.514 -1.580
H -0.385 2.507 -2.985
H -1.814 3.563 -3.023
H -3.402 1.155 -3.790
H -3.062 -0.342 -2.926
H -1.769 0.469 -3.839
H 1.803 -1.231 -0.865
H 0.866 -2.669 2.243
H 2.205 -2.438 1.116
H 2.641 0.641 5.368
H 0.702 -0.461 3.994
H -2.654 0.112 3.792

CP(C)c1c(OC(F)(F)F)nc(O)c2cncnc12, C10H9F3N3O2P

Rotational constants (GHz): 0.482, 0.282, 0.193

28
CP(C)c1c(OC(F)(F)F)nc(O)c2cncnc12
C 1.691 0.245 -2.564
P 1.406 1.359 -1.131
C 2.910 1.009 -0.136
C 0.128 0.417 -0.193
C -1.035 1.056 0.195
O -1.157 2.377 -0.151
C -2.267 3.090 0.176
F -2.076 4.307 -0.301
F -3.372 2.600 -0.370
F -2.451 3.182 1.486
N -2.065 0.525 0.877
C -1.982 -0.727 1.221
O -2.996 -1.275 1.900
C -0.867 -1.543 0.913
C -0.756 -2.897 1.277
N 0.300 -3.618 0.973
C 1.270 -2.963 0.286
N 1.285 -1.712 -0.110
C 0.196 -0.954 0.198
H 0.788 0.208 -3.173
H 1.978 -0.760 -2.267
H 2.481 0.691 -3.168
H 3.103 -0.055 -0.021
H 2.808 1.475 0.844
H 3.751 1.483 -0.642
H -3.657 -0.582 2.019
H -1.556 -3.380 1.824
H 2.140 -3.557 0.037

CP(C)c1c(S)cncc1C(C)(C)CC#N, C12H17N2PS

Rotational constants (GHz): 0.582, 0.369, 0.313

33
CP(C)c1c(S)cncc1C(C)(C)CC#N
C 3.034 0.899 0.380
P 1.772 -0.431 0.307
C 2.514 -1.684 -0.809
C 0.421 0.327 -0.719
C 0.627 0.846 -2.013
S 2.198 0.840 -2.830
C -0.444 1.399 -2.720
N -1.675 1.466 -2.250
C -1.883 0.969 -1.029
C -0.906 0.400 -0.211
C -1.348 -0.088 1.182
C -2.854 0.090 1.410
C -0.641 0.703 2.291
C -1.059 -1.597 1.380
C -1.582 -2.413 0.287
N -1.987 -3.041 -0.596
H 3.347 1.299 -0.580
H 2.638 1.710 0.992
H 3.902 0.486 0.895
H 1.746 -2.420 -1.050
H 3.292 -2.189 -0.236
H 2.943 -1.309 -1.733
H 1.773 1.510 -3.905
H -0.286 1.801 -3.714
H -2.905 1.035 -0.695
H -3.451 -0.476 0.695
H -3.148 1.138 1.364
H -3.093 -0.274 2.409
H 0.437 0.567 2.271
H -0.865 1.764 2.185
H -1.005 0.374 3.265
H 0.011 -1.777 1.465
H -1.525 -1.923 2.311

CP(C)c1c(S[C@@H]2Cc3ncoc32)ncc2cnoc12, C13H12N3O2PS

Rotational constants (GHz): 0.628, 0.155, 0.132

32
CP(C)c1c(S[C@@H]2Cc3ncoc32)ncc2cnoc12
C 2.679 2.866 0.391
P 2.124 1.448 -0.638
C 3.662 0.444 -0.673
C 1.157 0.510 0.605
C -0.160 0.095 0.334
S -0.845 0.485 -1.245
C -2.490 -0.224 -1.056
C -2.616 -1.812 -1.164
C -3.413 -1.541 -2.434
N -4.229 -1.875 -3.513
C -4.506 -0.699 -3.989
O -3.976 0.394 -3.335
C -3.277 -0.227 -2.344
N -0.955 -0.594 1.179
C -0.489 -0.927 2.375
C 0.800 -0.584 2.767
C 1.651 -0.746 3.905
N 2.813 -0.197 3.718
O 2.797 0.369 2.420
C 1.591 0.128 1.871
H 3.165 2.555 1.314
H 3.379 3.455 -0.201
H 1.822 3.496 0.623
H 4.381 0.954 -1.315
H 4.100 0.304 0.314
H 3.444 -0.525 -1.118
H -2.982 0.190 -0.180
H -3.167 -2.246 -0.333
H -1.657 -2.308 -1.288
H -5.104 -0.471 -4.854
H -1.160 -1.477 3.023
H 1.458 -1.238 4.843

CP(C)c1c[nH]c(C#N)n1, C6H8N3P

Rotational constants (GHz): 2.512, 0.638, 0.586

18
CP(C)c1c[nH]c(C#N)n1
C -2.054 1.358 0.158
P -1.499 -0.194 0.968
C -2.008 -1.389 -0.329
C 0.270 -0.096 0.567
C 1.316 -0.224 1.450
N 2.459 -0.080 0.715
C 2.069 0.128 -0.575
C 3.014 0.318 -1.624
N 3.812 0.466 -2.449
N 0.763 0.125 -0.704
H -1.672 1.429 -0.860
H -3.143 1.375 0.141
H -1.709 2.215 0.734
H -3.096 -1.437 -0.357
H -1.629 -2.379 -0.082
H -1.630 -1.092 -1.307
H 1.332 -0.401 2.509
H 3.406 -0.121 1.047